# Reaction energies (calculated, isolated molecules, 298.15 K, ±0.6 kcal/mol)

reaction,type,heat of reaction (kcal/mol)
CC(=O)c1nc(N)co1 + CO (methanol) ⇌ COC(C)(O)c1nc(N)co1,addition of methanol to the carbonyl group,-9.2
CC(=O)c1nc(N)co1 + C#N (hydrogen cyanide) ⇌ CC(O)(C#N)c1nc(N)co1,addition of hydrogen cyanide to the carbonyl group,-8.9
CC(=O)c1nc(N)co1 + [H][H] (hydrogen) ⇌ CC(O)c1nc(N)co1,hydrogenation of the C=O bond,-15.7
CC(=O)c1nc(N)co1 + O[N+](=O)[O-] (nitric acid) ⇌ CC(=O)c1nc(N)c([N+](=O)[O-])o1 + O (water),nitration of the aromatic ring with nitric acid,-28.0